## Electron affinities of radicals, calculated (gas phase, 298.15 K, ±0.5 kcal/mol)

radical	anion	electron affinity (kcal/mol)
c1nc2c(s1)[N]CN2	c1nc2c(s1)[N-]CN2	26.3
c1nc2c(s1)NC[N]2	c1nc2c(s1)NC[N-]2	27.1
N#C[CH]Br	N#C[CH-]Br	47.0
C=CCC[O]	C=CCC[O-]	44.7
[O]CCC1C=CCC=C1	[O-]CCC1C=CCC=C1	46.7
CC1CCN(C([O])=O)C1	CC1CCN(C(=O)[O-])C1	74.1